**Computed electron affinities of radicals (gas phase, 298.15 K, ±1.8 kJ/mol)**

radical: anion; electron affinity (kJ/mol)
C=C(C)CC([O])O: C=C(C)CC([O-])O; 242